Calculated conformers (gas phase, atoms numbered as in the SMILES, hydrogens last, machine-learned potential, ±0.1 kcal/mol)

**CC(=O)NCC(=S)C1CCC1**

conformer: shape | ΔE (kcal/mol)
1: C1-C2-N4-C5 -180°; C2-N4-C5-C6 97°; N4-C5-C6-S7 130°; C5-C6-C8-C9 88° | 0.00
2: C1-C2-N4-C5 167°; C2-N4-C5-C6 -91°; N4-C5-C6-S7 -18°; C5-C6-C8-C9 -74° | 0.19
3: C1-C2-N4-C5 -178°; C2-N4-C5-C6 -103°; N4-C5-C6-S7 -105°; C5-C6-C8-C9 -176° | 0.82
4: C1-C2-N4-C5 -179°; C2-N4-C5-C6 99°; N4-C5-C6-S7 133°; C5-C6-C8-C9 96° | 1.05
5: C1-C2-N4-C5 -179°; C2-N4-C5-C6 -122°; N4-C5-C6-S7 -82°; C5-C6-C8-C9 -42° | 1.34

**C=C=CCCN**

1: C2-C3-C4-C5 108°; C3-C4-C5-N6 -64°; C4-C5-N6-H14 55° | 0.00
2: C2-C3-C4-C5 -111°; C3-C4-C5-N6 -178°; C4-C5-N6-H14 -59° | 0.65
3: C2-C3-C4-C5 109°; C3-C4-C5-N6 59°; C4-C5-N6-H14 -73° | 0.66
4: C2-C3-C4-C5 1°; C3-C4-C5-N6 -180°; C4-C5-N6-H14 59° | 0.83
5: C2-C3-C4-C5 128°; C3-C4-C5-N6 -61°; C4-C5-N6-H14 -178° | 1.54